# Computed bonds broken and formed (isolated molecules, 298.15 K, bond dissociation enthalpies in kcal/mol, ±0.5 kcal/mol)

CC(=O)N=CC=O + BrBr (bromine) -> CC(=O)N=CBr + O=CBr: ΔH -11.5 kcal/mol
  broken: C-C in CC(=O)N=CC=O 81.9, Br-Br in BrBr (bromine) 46.0
  formed: C-Br in CC(=O)N=CBr 71.7, C-Br in O=CBr 67.7

BCCC(=O)O + S (hydrogen sulfide) -> BCS + CC(=O)O (acetic acid): ΔH 2.7 kcal/mol
  broken: C-C in BCCC(=O)O 76.1, S-H in S (hydrogen sulfide) 90.9
  formed: C-S in BCS 65.7, C-H in CC(=O)O (acetic acid) 98.6